**Calculated isomers (isolated molecules, 298.15 K)**

C4H10BNO4 (±0.2 kcal/mol)

isomer	ΔH relative to the lowest isomer listed (kcal/mol)
OCC/C(CB(O)O)=N\O	0.0
OCC/C(CB(O)O)=N/O	0.1

C10H13NO2 (±0.2 kcal/mol)

isomer	ΔH relative to the lowest isomer listed (kcal/mol)
C#CC/C=N\OC(=O)CC1CCC1	0.0
C#CC/C=N/OC(=O)CC1CCC1	0.3

C7H8N2O (±0.2 kcal/mol)

isomer	ΔH relative to the lowest isomer listed (kcal/mol)
C=C/C=C(\CC#N)C(N)=O	0.0
C=C/C=C(/CC#N)C(N)=O	0.3

C4H7BO2 (±0.3 kcal/mol)

isomer	ΔH relative to the lowest isomer listed (kcal/mol)
C=C/C=C/B(O)O	0.0
C=CC(=C)B(O)O	2.5
CCC#CB(O)O	7.5
CC=C=CB(O)O	9.6
OB(O)C1=CCC1	11.6
OB(O)[C@H]1C=CC1	14.6
C=C=CCB(O)O	14.9
CC1=C[C@H]1B(O)O	31.7
C=CBCC(=O)O	57.7
O=CCB[C@H]1CO1	97.8
O=CBC[C@H]1CO1	108.1

C8H10F2O (±0.2 kcal/mol)

isomer	ΔH relative to the lowest isomer listed (kcal/mol)
O=C(/C=C\C1CC1)CC(F)F	0.0
O=C(/C=C/C1CC1)CC(F)F	0.0

C13H27N5O (±0.3 kcal/mol)

isomer	ΔH relative to the lowest isomer listed (kcal/mol)
CCN1CCC[C@H]2N[C@H]3NCCC[C@]3(NN)OC[C@@H]21	0.0
CCN1CCC[C@H]2N[C@H]3NCCC[C@@]3(NN)OC[C@@H]21	3.4
CCN1CCC[C@H]2N[C@H]3NCCC[C@]3(NN)OC[C@H]21	4.3
CCN1CCC[C@H]2N[C@@H]3NCCC[C@]3(NN)OC[C@H]21	7.3

C16H17N3O2S2 (±0.3 kcal/mol)

isomer	ΔH relative to the lowest isomer listed (kcal/mol)
O/N=C/C#C[C@]12SC[C@@H](O)[C@H]1SCC[C@@H]2/N=N/c1ccccc1	0.0
O/N=C/C#C[C@]12SC[C@@H](O)[C@H]1SCC[C@H]2/N=N/c1ccccc1	1.1

C9H9N7O (±0.7 kcal/mol)

isomer	ΔH relative to the lowest isomer listed (kcal/mol)
NC(=O)Nc1cnc(/C=C/n2cncn2)nc1	0.0
C=CN(C)c1nnc2ncnnc2c1C(N)=O	57.7